Acidities, calculated (isolated molecules, 298.15 K, ±2 kJ/mol)

**COc1cc(CN)no1**

ion formed: atom, deprotonation enthalpy (kJ/mol)
- COc1cc(C[NH-])no1: N, 1619.8

**COc1cc(N)no1**

- COc1cc([NH-])no1: N, 1518.1

**COc1cc(N)on1**

- COc1cc([NH-])on1: N, 1474.2

**COc1cc(NC(C)=O)no1**

- COc1cc([N-]C(C)=O)no1: N, 1442.5
- [CH2-]C(=O)Nc1cc(OC)on1: C, 1518.4

**COc1cc(OC(C)=O)on1**

- [CH2-]C(=O)Oc1cc(OC)no1: C, 1471.9

**COc1cc(S)no1**

- COc1cc([S-])no1: S, 1400.3